Geometry, calculated (isolated molecules, Å, at the energy minimum):

29
C11H11F3N2O2
H 1.891 0.131 -1.384
H -5.206 -2.937 -0.124
F 3.852 1.046 -2.633
F 2.928 2.967 -2.406
H -0.998 1.972 0.210
C 3.666 2.050 -1.772
C -0.275 -1.307 0.576
C -1.550 -1.847 0.402
C -2.418 0.380 0.077
F 4.838 2.581 -1.486
H -3.583 -3.346 -0.721
C -2.624 -1.001 0.150
C -1.152 0.903 0.252
H 0.941 1.705 2.345
C 2.269 -0.309 1.219
N 3.006 -1.056 1.704
C 1.325 0.675 0.631
C -4.142 -2.808 0.046
H 1.110 1.734 -1.212
H -3.880 -3.198 1.030
C 1.811 1.028 -0.772
H -3.267 1.020 -0.114
H -1.681 -2.915 0.471
C -0.062 0.062 0.504
O -3.902 -1.415 -0.031
H 2.188 2.315 1.475
N 1.266 1.904 1.408
H 0.550 -1.975 0.781
O 3.098 1.642 -0.628
SMILES: COc1ccc([C@@](N)(C#N)COC(F)(F)F)cc1

30
C11H14N2O2S
C 1.931 -0.934 -1.465
O 1.528 -1.043 -3.860
C 1.378 -0.793 -0.192
C 0.011 -0.639 -0.017
O -2.610 0.788 3.528
H -2.367 -0.871 2.300
H 3.060 -1.275 -5.133
C -0.619 -0.409 1.353
H -0.016 1.678 1.260
C 0.340 -0.815 2.414
N -1.882 -1.125 1.444
H 2.998 -1.063 -1.564
C -1.923 3.215 2.758
C 1.100 -0.916 -2.579
C -0.907 1.097 1.503
H -1.082 3.778 2.357
C -0.279 -0.762 -2.412
C 2.920 -1.199 -4.060
H -2.734 3.141 2.036
H -2.277 3.679 3.675
H -1.883 -0.527 -1.017
C -0.815 -0.627 -1.146
H -1.720 -2.123 1.433
H 3.471 -0.338 -3.680
S -1.384 1.560 3.192
H 3.288 -2.107 -3.580
H 2.036 -0.819 0.667
H -0.909 -0.758 -3.290
N 1.069 -1.142 3.251
H -1.723 1.350 0.826
SMILES: COc1ccc([C@@](N)(C#N)C[S@@](C)=O)cc1

30
C11H14N2O2S
C -0.640 1.084 0.140
H -3.203 3.597 -1.825
H -4.361 2.982 -3.024
H -4.258 2.219 -1.422
H -0.086 -1.821 1.239
C -0.868 0.454 -2.548
C -3.691 2.704 -2.218
C 1.384 -0.454 0.377
C 1.625 0.344 1.606
H 0.780 -2.407 -0.194
H 2.911 0.326 -0.719
O 3.369 -2.355 1.653
H 2.008 -2.924 4.119
N 2.584 -0.589 -0.434
H 0.354 -2.697 3.503
H 3.306 -1.045 0.115
H 1.505 -1.314 3.538
C 1.392 -2.386 3.402
C 0.281 0.220 -0.435
C -1.788 1.326 -1.961
H -2.366 2.317 -0.133
N 1.811 0.989 2.548
H -0.970 0.225 -3.599
H 0.872 -0.755 -2.253
H -0.555 1.351 1.185
C -1.674 1.642 -0.611
O -2.747 1.815 -2.786
C 0.153 -0.092 -1.793
S 1.987 -2.890 1.786
C 0.884 -1.865 0.745
SMILES: COc1ccc([C@@](N)(C#N)C[S@](C)=O)cc1

28
C10H14N2OSi
H 1.629 -2.367 -2.030
C 1.244 -2.317 0.578
H 2.510 0.697 -0.305
C 0.430 0.572 0.161
C 2.005 -1.381 -0.268
C -4.443 1.661 0.677
Si 3.845 -1.865 -0.212
H -2.549 0.465 1.787
C -0.522 0.277 1.131
C -1.273 1.775 -1.076
H 0.637 -1.098 -1.762
H 2.168 0.081 1.313
H 4.602 -0.815 -0.914
N 0.675 -3.087 1.230
C -1.840 0.716 1.014
H -5.359 2.132 0.338
C 1.841 0.059 0.273
H -4.600 0.586 0.776
H 4.005 -3.164 -0.890
H 4.279 -1.964 1.194
N 1.595 -1.420 -1.673
H -4.157 2.077 1.645
C -2.217 1.467 -0.096
H -1.582 2.365 -1.927
C 0.032 1.331 -0.944
H -0.243 -0.311 1.995
O -3.469 1.948 -0.309
H 0.757 1.578 -1.708
SMILES: COc1ccc(C[C@@](N)([SiH3])C#N)cc1